Isomers, computed (isolated molecules, 298.15 K)

C3H8N2OS (±0.17 kcal/mol)

isomer                      ΔH relative to the lowest isomer listed (kcal/mol)
C[S@@](=O)[C@@H]1N[C@H]1N   0.0
C[S@@](=O)[C@H]1N[C@@H]1N   0.9
C[S@@](=O)[C@@H]1N[C@@H]1N  1.2
C[S@@](=O)[C@H]1N[C@H]1N    1.2

C16H29NO2 (±0.3 kcal/mol)

isomer                                            ΔH relative to the lowest isomer listed (kcal/mol)
CC(C)(C)[C@@H]1CO[C@@]23NCOC[C@H]2CCCCC[C@@H]13   0.0
CC(C)(C)[C@@H]1CO[C@@]23NCOC[C@@H]2CCCCC[C@@H]13  1.3
CC(C)(C)[C@@H]1CO[C@]23NCOC[C@@H]2CCCCC[C@H]13    4.9
CC(C)(C)[C@@H]1CO[C@@]23NCOC[C@H]2CCCCC[C@H]13    6.3

C11H22N4O3 (±0.3 kcal/mol)

isomer                                              ΔH relative to the lowest isomer listed (kcal/mol)
CN(C)CC(C)(C)[C@@H]1[C@@H]([N+](=O)[O-])CCN1/C=N/O  0.0
CN(C)CC(C)(C)[C@@H]1[C@@H]([N+](=O)[O-])CCN1/C=N\O  1.1
CN(C)CC(C)(C)[C@@H]1[C@H]([N+](=O)[O-])CCN1/C=N/O   5.5
CN(C)CC(C)(C)[C@@H]1[C@H]([N+](=O)[O-])CCN1/C=N\O   6.7

C10H16O2 (±0.5 kcal/mol)

isomer                           ΔH relative to the lowest isomer listed (kcal/mol)
C=C(C)[C@H]1CC[C@H](C(=O)O)CC1   0.0
O=C(O)[C@@H]1CC[C@@H](C2CCC2)C1  11.5
C=CC[C@@H]1CC[C@@H](CCO)C1=O     24.6
CC#C[C@@H](CC(C)(C)C)C(=O)O      29.6
C=C[C@@H](CC(C)=O)C[C@@H](O)C=C  39.5
C=C[C@@H](CO)O/C=C/C1CCC1        67.9